Isomers, calculated (isolated molecules, 298.15 K)

**C17H21ClOS2 (±0.013 eV)**

| isomer | ΔH relative to the lowest isomer listed (eV) |
| --- | --- |
| Clc1ccccc1O[C@]12CCCC[C@H]1CC[C@H]1SCS[C@H]12 | 0.318 |
| Clc1ccccc1O[C@]12CCCC[C@H]1CC[C@@H]1SCS[C@H]12 | 0.115 |
| Clc1ccccc1O[C@]12CCCC[C@@H]1CC[C@H]1SCS[C@@H]12 | 0.078 |
| Clc1ccccc1O[C@]12CCCC[C@@H]1CC[C@H]1SCS[C@H]12 | 0.000 |

**C6H9F2N (±0.008 eV)**

| isomer | ΔH relative to the lowest isomer listed (eV) |
| --- | --- |
| C=C(C)C/N=C\C(F)F | 0.220 |
| C=C(C)C/N=C/C(F)F | 0.000 |

**C9H12ClF3O (±0.01 eV)**

| isomer | ΔH relative to the lowest isomer listed (eV) |
| --- | --- |
| FC(F)(F)O[C@]12CCC[C@@H]1[C@H](Cl)CC2 | 0.429 |
| FC(F)(F)O[C@]12CCC[C@@H]1[C@@H](Cl)CC2 | 0.328 |
| FC(F)(F)O[C@]12CCC[C@H]1[C@@H](Cl)CC2 | 0.025 |
| FC(F)(F)O[C@]12CCC[C@H]1[C@H](Cl)CC2 | 0.000 |

**C10H10BNO3 (±0.011 eV)**

| isomer | ΔH relative to the lowest isomer listed (eV) |
| --- | --- |
| N#Cc1ccc(CO/C=C/B(O)O)cc1 | 0.009 |
| N#Cc1ccc(CO/C=C\B(O)O)cc1 | 0.000 |

**C3H5FN2O (±0.007 eV)**

| isomer | ΔH relative to the lowest isomer listed (eV) |
| --- | --- |
| NC(=O)[C@H]1N[C@H]1F | 0.058 |
| NC(=O)[C@H]1N[C@@H]1F | 0.000 |

**C8H9NO4Si (±0.03 eV)**

| isomer | ΔH relative to the lowest isomer listed (eV) |
| --- | --- |
| O=C[SiH2]OCc1ccc([N+](=O)[O-])cc1 | 0.674 |
| O=C(O)C[SiH2]c1ccc([N+](=O)[O-])cc1 | 0.000 |

**C7H9FO3 (±0.009 eV)**

| isomer | ΔH relative to the lowest isomer listed (eV) |
| --- | --- |
| O=C1OC[C@H]([C@@H]2CO2)[C@@H]1CF | 0.072 |
| O=C1OC[C@H]([C@H]2CO2)[C@@H]1CF | 0.026 |
| O=C1OC[C@H]([C@H]2CO2)[C@H]1CF | 0.010 |
| O=C1OC[C@H]([C@@H]2CO2)[C@H]1CF | 0.000 |

**C8H9N3 (±0.02 eV)**

| isomer | ΔH relative to the lowest isomer listed (eV) |
| --- | --- |
| N#CCc1cc(C2CC2)n[nH]1 | 2.286 |
| C=CCc1cc(CC#N)[nH]n1 | 2.055 |
| Nc1ccc2c(N)c[nH]c2c1 | 0.576 |
| Cc1ccc2nc(N)[nH]c2c1 | 0.000 |